**Heats of reaction, calculated (gas phase, 298.15 K, machine-learned potential, ±0.03 eV)**

reaction                                                       type                                heat of reaction (eV)  ΔG (eV)
CS(=O)(=O)CCCc1ccccc1 + ClCl ⇌ CS(=O)(=O)CCC(Cl)c1ccccc1 + Cl  chlorination of a saturated carbon  -1.286                 -1.257
CS(=O)(=O)CCCc1ccccc1 + ClCl ⇌ CS(=O)(=O)C(Cl)CCc1ccccc1 + Cl  chlorination of a saturated carbon  -1.172                 -1.147